# Conformers, computed (gas phase, atoms numbered as in the SMILES, hydrogens last, machine-learned potential, ±0.004 eV)

## CN(c1cc([C@](C)(CN)CF)co1)[C@@H]1CCCOCC1

{"conformer": "1", "shape": "C1-N2-C3-C4 -7°; C4-C5-C6-C7 -168°; C5-C6-C8-N9 -61°; C6-C8-N9-H30 -66°; C5-C6-C10-F11 177°", "delta_e_ev": 0.000}
{"conformer": "2", "shape": "C1-N2-C3-C4 6°; C4-C5-C6-C7 55°; C5-C6-C8-N9 -177°; C6-C8-N9-H30 -55°; C5-C6-C10-F11 67°", "delta_e_ev": 0.045}
{"conformer": "3", "shape": "C1-N2-C3-C4 -4°; C4-C5-C6-C7 13°; C5-C6-C8-N9 -175°; C6-C8-N9-H30 -157°; C5-C6-C10-F11 67°", "delta_e_ev": 0.091}
{"conformer": "4", "shape": "C1-N2-C3-C4 4°; C4-C5-C6-C7 -175°; C5-C6-C8-N9 -173°; C6-C8-N9-H30 -56°; C5-C6-C10-F11 69°", "delta_e_ev": 0.104}
{"conformer": "5", "shape": "C1-N2-C3-C4 141°; C4-C5-C6-C7 177°; C5-C6-C8-N9 56°; C6-C8-N9-H30 -58°; C5-C6-C10-F11 61°", "delta_e_ev": 0.108}

## C(=N/c1cncc(SC2CCC2)c1)/[C@H]1CCCNC1

{"conformer": "1", "shape": "C1-N2-C3-C4 -89°; C6-C7-S8-C9 -8°; C7-S8-C9-C10 -167°; N2-C1-C14-C15 133°; C1 on C14 equatorial", "delta_e_ev": 0.000}
{"conformer": "2", "shape": "C1-N2-C3-C4 -99°; C6-C7-S8-C9 -115°; C7-S8-C9-C10 165°; N2-C1-C14-C15 132°; C1 on C14 equatorial", "delta_e_ev": 0.019}
{"conformer": "3", "shape": "C1-N2-C3-C4 -111°; C6-C7-S8-C9 -79°; C7-S8-C9-C10 -165°; N2-C1-C14-C15 127°; C1 on C14 equatorial", "delta_e_ev": 0.025}
{"conformer": "4", "shape": "C1-N2-C3-C4 -83°; C6-C7-S8-C9 -77°; C7-S8-C9-C10 -68°; N2-C1-C14-C15 140°; C1 on C14 equatorial", "delta_e_ev": 0.026}
{"conformer": "5", "shape": "C1-N2-C3-C4 -96°; C6-C7-S8-C9 95°; C7-S8-C9-C10 57°; N2-C1-C14-C15 107°; C1 on C14 axial", "delta_e_ev": 0.052}

## CC(C)(C)[C@]12OCCC[C@H]1N[C@H](N[C@@H]1CCSC1)[C@@H]2CN

{"conformer": "1", "shape": "C1-C2-C5-O6 67°; N11-C12-N13-C14 66°; C12-N13-C14-C15 -170°; C12-C19-C20-N21 61°; C19-C20-N21-H51 -74°; C2 on C5 equatorial; C19 on C5 axial; N11 on C10 equatorial", "delta_e_ev": 0.000}
{"conformer": "2", "shape": "C1-C2-C5-O6 62°; N11-C12-N13-C14 68°; C12-N13-C14-C15 -169°; C12-C19-C20-N21 49°; C19-C20-N21-H51 -82°", "delta_e_ev": 0.019}
{"conformer": "3", "shape": "C1-C2-C5-O6 -66°; N11-C12-N13-C14 73°; C12-N13-C14-C15 -167°; C12-C19-C20-N21 -48°; C19-C20-N21-H51 77°", "delta_e_ev": 0.047}
{"conformer": "4", "shape": "C1-C2-C5-O6 46°; N11-C12-N13-C14 118°; C12-N13-C14-C15 179°; C12-C19-C20-N21 73°; C19-C20-N21-H51 53°; C2 on C5 axial; C19 on C5 axial; N11 on C10 axial; hydrogen bond N13-H···N21 1.97 Å", "delta_e_ev": 0.076}
{"conformer": "5", "shape": "C1-C2-C5-O6 172°; N11-C12-N13-C14 76°; C12-N13-C14-C15 -78°; C12-C19-C20-N21 -43°; C19-C20-N21-H51 -141°; hydrogen bond N13-H···N21 2.21 Å; hydrogen bond N21-H···N11 2.17 Å", "delta_e_ev": 0.139}